Computed isomers of C10H18 (gas phase, 298.15 K, machine-learned potential, ±0.2 kcal/mol)

isomer	enthalpy above the lowest of these (kcal/mol)
C=C[C@H]1CCCC[C@@H]1CC	0.0
C=C[C@H]1CCCC[C@H]1CC	1.2